# Effects of one substituent (computed, isolated molecules, 298.15 K, from a machine-learned potential, ±0.5 kcal/mol)

## Deprotonation enthalpy

substituent: molecule, product, deprotonation enthalpy (kcal/mol)
- nitro: CSCCCCC[N+](=O)[O-], CSCCCC[CH-][N+](=O)[O-], 349.0
- formyl: CSCCCCCC=O, CSCCCC[CH-]C=O, 361.1
- methylsulfonyl: CSCCCCCS(C)(=O)=O, CSCCCC[CH-]S(C)(=O)=O, 367.9
- methoxycarbonyl: COC(=O)CCCCCSC, COC(=O)[CH-]CCCCSC, 368.9
- carbamoyl: CSCCCCCC(N)=O, CSCCCC[CH-]C(N)=O, 372.5

## Proton affinity

substituent: molecule, product, proton affinity (kcal/mol)
- nitro: O=C(NCC1CC1)OC[N+](=O)[O-], O=[N+]([O-])COC(=[OH+])NCC1CC1, 201.2
- H: COC(=O)NCC1CC1, COC(=[OH+])NCC1CC1, 209.9
- methyl: CCOC(=O)NCC1CC1, CCOC(=[OH+])NCC1CC1, 212.5
- methoxy: COCOC(=O)NCC1CC1, COCOC(=[OH+])NCC1CC1, 215.8
- methoxycarbonyl: COC(=O)COC(=O)NCC1CC1, COC(=O)COC(=[OH+])NCC1CC1, 216.6

- fluoro: O=[N+]([O-])c1ccnc(F)n1, O=[N+]([O-])c1cc[nH+]c(F)n1, 190.1
- formyl: O=Cc1nccc([N+](=O)[O-])n1, O=Cc1nc([N+](=O)[O-])cc[nH+]1, 200.1
- vinyl: C=Cc1nccc([N+](=O)[O-])n1, C=Cc1nc([N+](=O)[O-])cc[nH+]1, 206.0
- isopropyl: CC(C)c1nccc([N+](=O)[O-])n1, CC(C)c1nc([N+](=O)[O-])cc[nH+]1, 207.6
- dimethylamino: CN(C)c1nccc([N+](=O)[O-])n1, CN(C)c1nc([N+](=O)[O-])cc[nH+]1, 214.5